Bond strengths, computed (gas phase, 298.15 K, some bonds left out, from a machine-learned potential, ±2 kJ/mol):

FC(F)(F)c1cocc1-c1ccccc1

{"bond": "C-H", "radicals_formed": "FC(F)(F)c1cocc1-c1c[c]ccc1 + hydrogen atom ([H])", "bond_dissociation_enthalpy_kj_per_mol": 472}
{"bond": "C-H", "radicals_formed": "FC(F)(F)c1cocc1-c1[c]cccc1 + hydrogen atom ([H])", "bond_dissociation_enthalpy_kj_per_mol": 472}
{"bond": "C-H", "radicals_formed": "FC(F)(F)c1cocc1-c1cc[c]cc1 + hydrogen atom ([H])", "bond_dissociation_enthalpy_kj_per_mol": 473}
{"bond": "C-C", "radicals_formed": "F[C](F)F + [c]1cocc1-c1ccccc1", "bond_dissociation_enthalpy_kj_per_mol": 486}
{"bond": "C-H", "radicals_formed": "FC(F)(F)c1co[c]c1-c1ccccc1 + hydrogen atom ([H])", "bond_dissociation_enthalpy_kj_per_mol": 505}
{"bond": "C-H", "radicals_formed": "FC(F)(F)c1[c]occ1-c1ccccc1 + hydrogen atom ([H])", "bond_dissociation_enthalpy_kj_per_mol": 506}
{"bond": "C-F", "radicals_formed": "fluorine atom ([F]) + F[C](F)c1cocc1-c1ccccc1", "bond_dissociation_enthalpy_kj_per_mol": 508}
{"bond": "C-C", "radicals_formed": "FC(F)(F)c1[c]coc1 + phenyl radical ([c]1ccccc1)", "bond_dissociation_enthalpy_kj_per_mol": 524}

CN(C)CC(=S)B(O)O

{"bond": "C-N", "radicals_formed": "C[N]C + [CH2]C(=S)B(O)O", "bond_dissociation_enthalpy_kj_per_mol": 256}
{"bond": "C-H", "radicals_formed": "CN(C)[CH]C(=S)B(O)O + hydrogen atom ([H])", "bond_dissociation_enthalpy_kj_per_mol": 284}
{"bond": "C-C", "radicals_formed": "[CH2]N(C)C + OB(O)[C]=S", "bond_dissociation_enthalpy_kj_per_mol": 307}
{"bond": "C-N", "radicals_formed": "methyl radical ([CH3]) + C[N]CC(=S)B(O)O", "bond_dissociation_enthalpy_kj_per_mol": 335}
{"bond": "C-H", "radicals_formed": "[CH2]N(C)CC(=S)B(O)O + hydrogen atom ([H])", "bond_dissociation_enthalpy_kj_per_mol": 398}
{"bond": "C-B", "radicals_formed": "CN(C)C[C]=S + O[B]O", "bond_dissociation_enthalpy_kj_per_mol": 419}
{"bond": "O-H", "radicals_formed": "CN(C)CC(=S)B([O])O + hydrogen atom ([H])", "bond_dissociation_enthalpy_kj_per_mol": 462}

O=C(CN=Cc1cnon1)Nc1cnnc(C=COC(F)(F)F)c1

{"bond": "C-C", "radicals_formed": "O=[C]Nc1cnnc(C=COC(F)(F)F)c1 + [CH2]N=Cc1cnon1", "bond_dissociation_enthalpy_kj_per_mol": 308}
{"bond": "C-O", "radicals_formed": "[O]C=Cc1cc(NC(=O)CN=Cc2cnon2)cnn1 + F[C](F)F", "bond_dissociation_enthalpy_kj_per_mol": 314}
{"bond": "C-N", "radicals_formed": "[CH2]C(=O)Nc1cnnc(C=COC(F)(F)F)c1 + [N]=Cc1cnon1", "bond_dissociation_enthalpy_kj_per_mol": 323}
{"bond": "C-H", "radicals_formed": "O=C([CH]N=Cc1cnon1)Nc1cnnc(C=COC(F)(F)F)c1 + hydrogen atom ([H])", "bond_dissociation_enthalpy_kj_per_mol": 337}
{"bond": "C-N", "radicals_formed": "O=[C]CN=Cc1cnon1 + [NH]c1cnnc(C=COC(F)(F)F)c1", "bond_dissociation_enthalpy_kj_per_mol": 381}
{"bond": "C-H", "radicals_formed": "O=C(CN=[C]c1cnon1)Nc1cnnc(C=COC(F)(F)F)c1 + hydrogen atom ([H])", "bond_dissociation_enthalpy_kj_per_mol": 426}
{"bond": "N-H", "radicals_formed": "O=C(CN=Cc1cnon1)[N]c1cnnc(C=COC(F)(F)F)c1 + hydrogen atom ([H])", "bond_dissociation_enthalpy_kj_per_mol": 443}
{"bond": "C-H", "radicals_formed": "O=C(CN=Cc1cnon1)Nc1[c]nnc(C=COC(F)(F)F)c1 + hydrogen atom ([H])", "bond_dissociation_enthalpy_kj_per_mol": 452}
{"bond": "C-O", "radicals_formed": "[CH]=Cc1cc(NC(=O)CN=Cc2cnon2)cnn1 + [O]C(F)(F)F", "bond_dissociation_enthalpy_kj_per_mol": 460}
{"bond": "C-H", "radicals_formed": "O=C(CN=Cc1cnon1)Nc1[c]c(C=COC(F)(F)F)nnc1 + hydrogen atom ([H])", "bond_dissociation_enthalpy_kj_per_mol": 471}
{"bond": "C-H", "radicals_formed": "O=C(CN=Cc1cnon1)Nc1cnnc([C]=COC(F)(F)F)c1 + hydrogen atom ([H])", "bond_dissociation_enthalpy_kj_per_mol": 472}
{"bond": "C-H", "radicals_formed": "O=C(CN=Cc1cnon1)Nc1cnnc(C=[C]OC(F)(F)F)c1 + hydrogen atom ([H])", "bond_dissociation_enthalpy_kj_per_mol": 475}
{"bond": "C-C", "radicals_formed": "[CH]=NCC(=O)Nc1cnnc(C=COC(F)(F)F)c1 + [c]1cnon1", "bond_dissociation_enthalpy_kj_per_mol": 476}
{"bond": "C-N", "radicals_formed": "[NH]C(=O)CN=Cc1cnon1 + FC(F)(F)OC=Cc1c[c]cnn1", "bond_dissociation_enthalpy_kj_per_mol": 479}
{"bond": "C-C", "radicals_formed": "O=C(CN=Cc1cnon1)Nc1c[c]nnc1 + [CH]=COC(F)(F)F", "bond_dissociation_enthalpy_kj_per_mol": 494}
{"bond": "C-H", "radicals_formed": "O=C(CN=Cc1[c]non1)Nc1cnnc(C=COC(F)(F)F)c1 + hydrogen atom ([H])", "bond_dissociation_enthalpy_kj_per_mol": 502}
{"bond": "C-F", "radicals_formed": "O=C(CN=Cc1cnon1)Nc1cnnc(C=CO[C](F)F)c1 + fluorine atom ([F])", "bond_dissociation_enthalpy_kj_per_mol": 535}

CP(C)n1cnnn1

{"bond": "C-P", "radicals_formed": "methyl radical ([CH3]) + C[P]n1cnnn1", "bond_dissociation_enthalpy_kj_per_mol": 315}
{"bond": "N-P", "radicals_formed": "C[P]C + C1=NN=N[N]1", "bond_dissociation_enthalpy_kj_per_mol": 385}
{"bond": "C-H", "radicals_formed": "[CH2]P(C)n1cnnn1 + hydrogen atom ([H])", "bond_dissociation_enthalpy_kj_per_mol": 419}
{"bond": "C-H", "radicals_formed": "CP(C)n1[c]nnn1 + hydrogen atom ([H])", "bond_dissociation_enthalpy_kj_per_mol": 506}

COc1ccc(C(C)=O)nc1

{"bond": "C-O", "radicals_formed": "methyl radical ([CH3]) + CC(=O)c1ccc([O])cn1", "bond_dissociation_enthalpy_kj_per_mol": 279}
{"bond": "C-C", "radicals_formed": "COc1ccc([C]=O)nc1 + methyl radical ([CH3])", "bond_dissociation_enthalpy_kj_per_mol": 369}
{"bond": "C-C", "radicals_formed": "COc1cc[c]nc1 + acetyl radical (C[C]=O)", "bond_dissociation_enthalpy_kj_per_mol": 400}
{"bond": "C-H", "radicals_formed": "[CH2]C(=O)c1ccc(OC)cn1 + hydrogen atom ([H])", "bond_dissociation_enthalpy_kj_per_mol": 400}
{"bond": "C-H", "radicals_formed": "[CH2]Oc1ccc(C(C)=O)nc1 + hydrogen atom ([H])", "bond_dissociation_enthalpy_kj_per_mol": 411}
{"bond": "C-O", "radicals_formed": "methoxy radical (C[O]) + CC(=O)c1cc[c]cn1", "bond_dissociation_enthalpy_kj_per_mol": 430}
{"bond": "C-H", "radicals_formed": "COc1[c]nc(C(C)=O)cc1 + hydrogen atom ([H])", "bond_dissociation_enthalpy_kj_per_mol": 444}
{"bond": "C-H", "radicals_formed": "COc1[c]cc(C(C)=O)nc1 + hydrogen atom ([H])", "bond_dissociation_enthalpy_kj_per_mol": 469}
{"bond": "C-H", "radicals_formed": "COc1c[c]c(C(C)=O)nc1 + hydrogen atom ([H])", "bond_dissociation_enthalpy_kj_per_mol": 479}

NC(=O)COc1cccc(C(F)(F)F)c1

{"bond": "C-O", "radicals_formed": "[CH2]C(N)=O + [O]c1cccc(C(F)(F)F)c1", "bond_dissociation_enthalpy_kj_per_mol": 272}
{"bond": "C-C", "radicals_formed": "N[C]=O + [CH2]Oc1cccc(C(F)(F)F)c1", "bond_dissociation_enthalpy_kj_per_mol": 357}
{"bond": "C-H", "radicals_formed": "NC(=O)[CH]Oc1cccc(C(F)(F)F)c1 + hydrogen atom ([H])", "bond_dissociation_enthalpy_kj_per_mol": 382}
{"bond": "C-O", "radicals_formed": "NC(=O)C[O] + FC(F)(F)c1c[c]ccc1", "bond_dissociation_enthalpy_kj_per_mol": 423}
{"bond": "C-N", "radicals_formed": "amino radical ([NH2]) + O=[C]COc1cccc(C(F)(F)F)c1", "bond_dissociation_enthalpy_kj_per_mol": 425}
{"bond": "C-C", "radicals_formed": "NC(=O)COc1c[c]ccc1 + F[C](F)F", "bond_dissociation_enthalpy_kj_per_mol": 460}
{"bond": "C-H", "radicals_formed": "NC(=O)COc1[c]ccc(C(F)(F)F)c1 + hydrogen atom ([H])", "bond_dissociation_enthalpy_kj_per_mol": 474}
{"bond": "C-H", "radicals_formed": "NC(=O)COc1c[c]cc(C(F)(F)F)c1 + hydrogen atom ([H])", "bond_dissociation_enthalpy_kj_per_mol": 474}
{"bond": "C-H", "radicals_formed": "NC(=O)COc1[c]c(C(F)(F)F)ccc1 + hydrogen atom ([H])", "bond_dissociation_enthalpy_kj_per_mol": 479}
{"bond": "C-H", "radicals_formed": "NC(=O)COc1cc[c]c(C(F)(F)F)c1 + hydrogen atom ([H])", "bond_dissociation_enthalpy_kj_per_mol": 482}
{"bond": "N-H", "radicals_formed": "[NH]C(=O)COc1cccc(C(F)(F)F)c1 + hydrogen atom ([H])", "bond_dissociation_enthalpy_kj_per_mol": 483}
{"bond": "C-F", "radicals_formed": "NC(=O)COc1cccc([C](F)F)c1 + fluorine atom ([F])", "bond_dissociation_enthalpy_kj_per_mol": 497}

ONc1ncccn1

{"bond": "N-O", "radicals_formed": "hydroxyl radical ([OH]) + [NH]c1ncccn1", "bond_dissociation_enthalpy_kj_per_mol": 252}
{"bond": "O-H", "radicals_formed": "[O]Nc1ncccn1 + hydrogen atom ([H])", "bond_dissociation_enthalpy_kj_per_mol": 321}
{"bond": "N-H", "radicals_formed": "O[N]c1ncccn1 + hydrogen atom ([H])", "bond_dissociation_enthalpy_kj_per_mol": 336}
{"bond": "C-N", "radicals_formed": "[NH]O + [c]1ncccn1", "bond_dissociation_enthalpy_kj_per_mol": 370}
{"bond": "C-H", "radicals_formed": "ONc1n[c]ccn1 + hydrogen atom ([H])", "bond_dissociation_enthalpy_kj_per_mol": 448}
{"bond": "C-H", "radicals_formed": "ONc1nc[c]cn1 + hydrogen atom ([H])", "bond_dissociation_enthalpy_kj_per_mol": 486}